Geometry, computed (isolated molecules, Å, at the energy minimum)

17
C9H6OS
C 0.6118 -0.8457 -0.0323
H -1.9435 2.2122 -0.9930
H -1.6446 0.5109 -3.7999
C 1.1122 -0.9487 1.2598
H 1.7853 -1.7627 1.4855
C 0.7427 -0.0176 2.2192
H -0.4084 1.7417 2.6391
H 1.1267 -0.0915 3.2263
H 0.5946 -1.7324 -2.0465
C 1.0247 -1.8536 -1.0417
O 1.7871 -2.7605 -0.7954
C -0.7869 0.2999 -1.7085
C -0.1233 1.0156 1.8900
C -1.2470 0.4194 -2.8192
C -0.6377 1.1365 0.5982
S -1.7246 2.4818 0.2987
C -0.2691 0.1947 -0.3805
SMILES: C#Cc1c(S)cccc1C=O

26
C10H10F3NO2
C 0.9612 0.0001 0.8355
C 0.3854 0.8494 -0.1099
H 0.9339 -0.6945 2.8658
C 0.4794 -0.0400 2.1365
O 0.9175 -1.4707 -1.8968
C -1.1392 0.6992 3.8947
O 1.3207 -0.7656 -4.3375
C 0.3390 -0.3002 -2.3345
F -1.6745 1.8609 4.2851
H 0.5843 1.7962 -2.0202
H 0.7415 -3.4801 -1.8394
F -2.1082 -0.2244 3.9920
H -1.9900 2.2662 1.8661
H 0.1354 -2.7545 -3.3388
C 0.1966 -2.6401 -2.2573
H 1.9713 0.8074 -1.5585
C -1.1699 1.6267 1.5743
H 1.7873 -0.6336 0.5461
H -1.1291 2.3316 -0.4465
C -0.5864 0.7747 2.5037
N 0.6112 0.0326 -3.7847
C -0.6814 1.6600 0.2744
H -0.7578 -0.3308 -2.2813
C 0.8825 0.8713 -1.5279
H -0.8087 -2.6118 -1.8310
F -0.2023 0.3700 4.7901
SMILES: CO[C@@H](Cc1ccc(C(F)(F)F)cc1)N=O

17
C4H9N3O
C 1.0274 -1.6276 -1.4847
C -1.2998 1.6338 0.9418
C -0.3449 0.4719 1.1435
C 0.7270 -1.4737 -0.0055
H -1.5618 2.0374 1.9184
N 0.1420 0.3939 -1.1918
O -0.7377 2.7014 0.2115
N 0.7993 -0.2626 -2.0207
N -0.1844 -0.3336 -0.0596
H 2.0368 -1.9480 -1.7194
H -0.7459 -0.1917 1.9102
H -2.2152 1.2642 0.4699
H 1.6230 -1.2220 0.5743
H 0.3172 -2.2900 -1.9823
H 0.6248 0.8506 1.4887
H -0.4461 2.3332 -0.6295
H 0.2383 -2.3372 0.4352
SMILES: OCCN1CCN=N1

16
C5H5BrN2O2S
H 3.2029 0.4164 -1.1763
Br 3.1029 3.1652 0.0091
H 0.3152 2.7274 1.0096
H -2.1154 -0.9107 1.5631
H -2.7605 -0.2494 0.0270
O -0.3250 -2.7415 0.4283
S -0.9127 -1.6728 -0.3172
H -3.0434 -1.9639 0.4531
N -0.2276 0.8121 0.4380
O -1.2281 -1.8372 -1.7020
C 0.2036 -0.2677 -0.1959
N 1.3798 -0.4684 -0.7761
C -2.3570 -1.1229 0.5273
C 2.2344 0.5476 -0.7130
C 1.8943 1.7357 -0.0736
C 0.6364 1.8301 0.4985
SMILES: CS(=O)(=O)c1ncc(Br)cn1

29
C8H16N2O3
H -0.7798 -2.7615 0.2064
H 1.5339 -0.6171 -1.8363
C 1.1955 1.6848 2.7780
C 0.5758 3.0607 3.0129
C -0.7480 -1.5843 -3.0424
H 0.4384 3.3223 0.9789
O 0.3862 3.4914 4.1350
C 1.1078 -1.5066 -1.3725
N 0.3055 0.7497 2.1229
C -1.0451 -0.2914 -0.9834
C 0.1204 0.7670 0.7851
H -0.1776 4.6293 1.9679
H 1.3768 -1.4996 -0.3159
H -0.5328 -3.6908 -1.2751
H -0.3481 -2.4890 -3.5002
O 0.6992 1.5191 0.0233
H -0.3213 -0.7259 -3.5627
H -2.0600 -2.8463 -1.0083
O -0.7819 -0.1602 0.4240
H -2.1298 -0.3443 -1.0715
N 0.2736 3.7374 1.8821
H -1.8278 -1.5783 -3.1999
H -0.3192 0.1869 2.6708
H 1.4659 1.2861 3.7502
H 2.0921 1.7871 2.1678
C -0.9800 -2.7852 -0.8641
C -0.4067 -1.5512 -1.5548
H 1.5640 -2.3871 -1.8257
H -0.6771 0.5968 -1.4925
SMILES: CC(C)(C)COC(=O)NCC(N)=O